# Computed geometry and vibrations (gas phase, Å, at the energy minimum)

## C=C[C@@H](S/C=C/C)c1ccc(N)cc1, C12H15NS

Frequencies (harmonic, cm-1): 27, 42, 48, 68, 90, 118, 151, 186, 200, 248, 262, 276, 281, 339, 371, 388, 414, 422, 432, 530, 541, 630, 646, 660, 732, 766, 791, 819, 826, 828, 842, 870, 932, 948, 960, 967, 972, 984, 1011, 1033, 1065, 1091, 1117, 1141, 1149, 1193, 1200, 1242, 1272, 1287, 1306, 1319, 1322, 1350, 1362, 1416, 1456, 1475, 1488, 1497, 1558, 1634, 1657, 1671, 1675, 1682, 3032, 3068, 3093, 3120, 3141, 3147, 3155, 3164, 3169, 3170, 3185, 3188, 3235, 3566, 3667
Zero-point energy: 630 kJ/mol
Entropy at 298.15 K (vibrations below 60 cm^-1 counted as 60): 517.6 J/(mol K)
Rotational constants (GHz): 1.449, 0.263, 0.247

29
C=C[C@@H](S/C=C/C)c1ccc(N)cc1
C 2.2289 0.4552 1.7795
N -4.4018 -2.1725 -2.2001
H 1.7023 2.5844 -1.0384
C 0.0397 1.9014 0.0594
H -2.2037 0.1802 1.0288
H 0.6523 3.8929 -0.2595
H 3.2949 -1.2695 2.2745
C 0.2556 0.4375 -0.1534
H -0.8164 2.1739 0.6658
C -0.9695 -0.2680 -0.6721
H 1.0781 0.2867 -0.8529
H 4.4930 1.5808 2.5099
S 0.7281 -0.3785 1.4239
H -4.1975 -0.9476 0.1467
H -0.0298 -0.9062 -2.4889
C -2.1581 -0.2960 0.0580
C 0.8409 2.8439 -0.4362
C -3.2517 -1.5777 -1.6753
H 4.7776 0.3084 3.6997
H 5.4277 0.1420 2.0792
H -4.2174 -2.8966 -2.8742
C 3.3166 -0.1869 2.2134
C -2.0652 -1.5539 -2.4083
H 2.2130 1.5365 1.6926
H -5.0579 -2.4850 -1.5038
H -2.0232 -2.0399 -3.3744
C 4.5696 0.5037 2.6469
C -0.9424 -0.9095 -1.9072
C -3.2838 -0.9397 -0.4335

## C#C[C@@H]1CO[C@H](O)C1, C6H8O2

Frequencies (harmonic, cm-1): 46, 151, 168, 261, 358, 413, 492, 512, 538, 556, 648, 653, 747, 857, 891, 960, 987, 1030, 1066, 1085, 1108, 1142, 1206, 1249, 1269, 1306, 1311, 1340, 1378, 1408, 1443, 1496, 1523, 2177, 3043, 3067, 3077, 3094, 3143, 3150, 3465, 3831
Zero-point energy: 345 kJ/mol
Entropy at 298.15 K (vibrations below 60 cm^-1 counted as 60): 359.9 J/(mol K)
Rotational constants (GHz): 4.465, 1.368, 1.234

16
C#C[C@@H]1CO[C@H](O)C1
C -0.5171 0.7115 0.3107
H 2.0732 -1.7472 -1.5918
C 1.5312 -0.1726 -0.6238
C 0.8431 0.1093 0.7148
H 0.7122 -0.8285 1.2486
H -0.4445 1.7995 0.3034
H -3.3686 -0.3359 2.4631
C -1.6298 0.3135 1.1622
O 1.6869 -1.5661 -0.7316
H 2.4895 0.3291 -0.7538
H -1.2822 0.8630 -1.7515
O 0.6847 0.3339 -1.6309
H 1.4197 0.7886 1.3364
C -0.6446 0.2343 -1.1376
H -0.9983 -0.7988 -1.1699
C -2.5555 -0.0337 1.8517

## C=Cn1ncnc1[C@@H](Oc1ncno1)N(C)C, C9H12N6O2

Frequencies (harmonic, cm-1): 24, 41, 66, 80, 93, 103, 116, 175, 194, 217, 226, 235, 243, 303, 332, 359, 371, 416, 491, 547, 618, 636, 647, 682, 710, 729, 766, 810, 886, 889, 896, 908, 919, 924, 949, 972, 985, 988, 1041, 1048, 1077, 1099, 1125, 1138, 1194, 1208, 1217, 1236, 1274, 1304, 1321, 1337, 1358, 1372, 1381, 1403, 1419, 1449, 1456, 1480, 1489, 1503, 1510, 1516, 1531, 1563, 1571, 1639, 1704, 3008, 3015, 3073, 3092, 3102, 3131, 3140, 3181, 3233, 3270, 3274, 3284
Zero-point energy: 594 kJ/mol
Entropy at 298.15 K (vibrations below 60 cm^-1 counted as 60): 527.0 J/(mol K)
Rotational constants (GHz): 0.705, 0.366, 0.295

29
C=Cn1ncnc1[C@@H](Oc1ncno1)N(C)C
H 3.1546 -1.7058 -0.9663
C -1.0353 -2.1833 1.1148
C 2.3797 -1.0021 -1.2623
H -2.4881 -2.8131 2.4975
C -1.7330 0.9876 2.2551
H 2.8565 -0.1167 -1.6945
H -2.7894 2.5808 -3.1852
N -1.9199 -0.3114 2.3647
H -0.1247 -0.4740 -1.2427
N -1.0710 3.6298 -2.7178
C -0.5231 0.2217 0.7382
H -1.6383 -4.1349 1.4966
C -1.7698 -3.0943 1.7442
O 0.0610 3.2142 -1.9752
H 1.7288 0.1146 1.8354
H 1.7577 -1.4713 -2.0232
H -0.2906 -2.4201 0.3717
C -1.8308 2.5757 -2.6958
H 2.8337 0.8516 0.6627
N -0.8796 1.3720 1.2670
O 0.7508 1.3660 -0.9329
N 1.5660 -0.6809 -0.0978
C 0.3984 0.0383 -0.4337
N -1.1309 -0.8037 1.3771
H -2.2258 1.6844 2.9096
C -0.1941 1.9633 -1.6193
H 3.1317 -0.7926 1.2627
C 2.3593 -0.0844 0.9718
N -1.3338 1.4887 -2.0222

## O=C(O)/C=C/C(=O)CC(F)(F)F, C6H5F3O3

Frequencies (harmonic, cm-1): 23, 30, 56, 101, 124, 136, 179, 264, 278, 337, 401, 496, 527, 542, 550, 609, 617, 670, 706, 775, 860, 892, 907, 942, 980, 1012, 1074, 1161, 1189, 1205, 1268, 1292, 1306, 1340, 1372, 1396, 1471, 1690, 1758, 1804, 3084, 3160, 3198, 3212, 3772
Zero-point energy: 292 kJ/mol
Entropy at 298.15 K (vibrations below 60 cm^-1 counted as 60): 454.2 J/(mol K)
Rotational constants (GHz): 1.920, 0.412, 0.370

17
O=C(O)/C=C/C(=O)CC(F)(F)F
H 0.9034 -0.9079 -2.7846
O 0.4034 2.1163 3.4004
H -0.2209 2.5092 4.0236
F 0.3227 -2.9105 -1.1956
H 1.6084 1.0130 1.4995
C 0.1588 -0.7116 -2.0186
F -1.5106 -1.8533 -0.7987
F -1.0771 -2.5454 -2.7924
C -0.0020 0.5192 0.2315
C -0.3229 1.6730 2.3583
C 0.8557 -0.1073 -0.8107
O 2.0631 -0.1263 -0.7262
O -1.5188 1.7877 2.2877
H -0.6003 -0.0315 -2.4035
C 0.5409 1.0410 1.3338
C -0.5295 -2.0148 -1.6964
H -1.0743 0.5492 0.0918

## O=C(O)/C=C\C(=O)CC(F)(F)F, C6H5F3O3

Frequencies (harmonic, cm-1): 18, 35, 76, 87, 123, 138, 208, 281, 338, 349, 431, 463, 511, 541, 552, 587, 628, 672, 734, 788, 806, 834, 866, 934, 966, 994, 1080, 1159, 1190, 1205, 1229, 1280, 1313, 1344, 1368, 1446, 1467, 1684, 1772, 1791, 3103, 3171, 3182, 3218, 3771
Zero-point energy: 291 kJ/mol
Entropy at 298.15 K (vibrations below 60 cm^-1 counted as 60): 449.1 J/(mol K)
Rotational constants (GHz): 1.783, 0.501, 0.476

17
O=C(O)/C=C\C(=O)CC(F)(F)F
C -0.8818 -0.6648 0.2280
C 1.8666 -0.9594 -0.8345
H -1.2902 -0.0570 -1.8369
H 3.6783 -1.3961 -0.9087
C -0.4797 -0.3639 -1.1879
C 0.7481 -0.5148 -1.6877
C -1.5343 1.5220 1.2441
H 0.4313 0.7527 1.1878
O 3.0058 -1.0936 -1.5323
F -1.2604 2.4209 2.1919
O 1.7886 -1.1781 0.3506
C -0.5756 0.3609 1.3041
H 0.9570 -0.3371 -2.7315
F -1.4657 2.1560 0.0618
H -0.6775 -0.1179 2.2740
F -2.8013 1.1367 1.4075
O -1.5093 -1.6666 0.4698